Conformers, computed (gas phase, atoms numbered as in the SMILES, hydrogens last, from a machine-learned potential, ±0.1 kcal/mol):

C[C@H]1CCN[C@H]2[C@@H]1C[C@@H]2S(C)(=O)=O:

| conformer | shape | relative energy (kcal/mol) |
| --- | --- | --- |
| 1 | C8-C9-S10-C11 -47°; C1 on C2 equatorial; C9 on C6 axial; C8 on C7 axial | 0.00 |
| 2 | C8-C9-S10-C11 76° | 1.74 |
| 3 | C8-C9-S10-C11 -175° | 2.24 |
| 4 | C8-C9-S10-C11 -170° | 2.36 |
| 5 | C8-C9-S10-C11 75° | 2.88 |

C[C@H]1CCN[C@@H]2[C@H]1C[C@H]2S(C)(=O)=O:

| conformer | shape | relative energy (kcal/mol) |
| --- | --- | --- |
| 1 | C8-C9-S10-C11 -76° | 0.00 |
| 2 | C8-C9-S10-C11 173° | 1.32 |
| 3 | C8-C9-S10-C11 -72° | 1.73 |
| 4 | C8-C9-S10-C11 50° | 2.06 |
| 5 | C8-C9-S10-C11 -75° | 2.41 |

O=C(Oc1ccccc1)c1cccc(CCN2CCCCOC2)c1:

| conformer | shape | relative energy (kcal/mol) |
| --- | --- | --- |
| 1 | O1-C2-O3-C4 1°; C2-O3-C4-C5 -104°; O1-C2-C10-C11 -176°; C13-C14-C15-C16 -86°; C14-C15-C16-N17 -173° | 0.00 |
| 2 | O1-C2-O3-C4 1°; C2-O3-C4-C5 78°; O1-C2-C10-C11 -177°; C13-C14-C15-C16 -82°; C14-C15-C16-N17 -174° | 0.00 |
| 3 | O1-C2-O3-C4 -1°; C2-O3-C4-C5 -72°; O1-C2-C10-C11 177°; C13-C14-C15-C16 81°; C14-C15-C16-N17 178° | 0.34 |
| 4 | O1-C2-O3-C4 -3°; C2-O3-C4-C5 -61°; O1-C2-C10-C11 -2°; C13-C14-C15-C16 -86°; C14-C15-C16-N17 180° | 0.74 |
| 5 | O1-C2-O3-C4 0°; C2-O3-C4-C5 -98°; O1-C2-C10-C11 -179°; C13-C14-C15-C16 89°; C14-C15-C16-N17 174° | 1.67 |